**Reaction enthalpies from bond strengths, computed (isolated molecules, 298.15 K, bond dissociation enthalpies in kJ/mol, machine-learned potential, ±1.9 kJ/mol)**

C=CC(C)N=O + CCl (chloromethane) -> CC=CC(C)N=O + Cl (hydrogen chloride): ΔH -43 kJ/mol
  broken: C-H in C=CC(C)N=O 466, C-Cl in CCl (chloromethane) 350
  formed: C-C in CC=CC(C)N=O 428, H-Cl in Cl (hydrogen chloride) 431